Computed reaction thermochemistry (isolated molecules, 298.15 K, from a machine-learned potential, ±3 kJ/mol)

reaction	type	ΔH (kJ/mol)	ΔG (kJ/mol)	log10 K
COC(=O)CSCC(=O)OC + C -> CCSCC(=O)OC + COC=O	exchange of groups with methane	33	22	-3.9